# Geometry (calculated, isolated molecules, Å, at the energy minimum)

26
C9H16O
H 3.72 1.66 1.18
C 2.89 1.00 0.95
H 0.42 2.97 2.37
C -2.54 -2.19 -0.87
C 0.36 0.42 -0.83
H 0.42 -0.04 1.26
C -2.49 -2.59 -2.34
C -0.62 -0.60 -1.26
C 1.34 2.39 2.35
H -2.67 -1.73 -2.99
H -3.53 -1.80 -0.62
H 1.27 1.61 3.12
O 1.11 0.92 -1.66
H 2.88 0.19 1.69
H -2.41 -3.07 -0.24
H -1.54 -0.89 0.59
C 0.40 0.85 0.62
C -1.52 -1.17 -0.46
H 2.17 3.04 2.62
H 3.07 0.56 -0.03
H -1.53 -3.02 -2.60
H 1.61 2.55 0.23
H -3.26 -3.33 -2.55
H -0.55 1.35 0.84
H -0.57 -0.84 -2.32
C 1.57 1.76 0.98

Structure: CC/C=C/C(=O)CC(C)C

26
C9H16O
H -3.28 -1.84 0.10
C -3.52 0.79 0.90
C -2.32 0.10 0.26
C 0.21 0.31 0.02
H 3.62 -0.76 -2.85
H -2.35 0.27 -0.82
H -3.53 1.86 0.70
H -1.07 1.79 0.77
H 2.18 -1.43 -0.93
O 0.15 -0.25 -1.06
H -0.89 0.43 1.85
H -4.46 0.37 0.52
H 2.47 0.51 -2.43
C 2.70 0.22 0.31
C 3.02 -0.76 -0.77
H -3.51 0.64 1.98
C 3.34 -0.04 -2.08
H -1.52 -1.90 0.05
C -2.37 -1.40 0.51
H 3.55 0.60 0.88
H -2.35 -1.61 1.58
H 4.17 0.66 -1.96
C 1.50 0.70 0.65
H 1.43 1.40 1.48
H 3.88 -1.36 -0.46
C -1.03 0.70 0.79

Structure: CC/C=C\C(=O)CC(C)C

21
C7H12O2
C 1.69 1.45 1.52
H -2.36 -0.56 -2.92
C 0.94 0.25 -0.55
H 2.50 1.26 3.52
C 1.77 0.77 2.89
O 0.28 -0.89 -2.47
H 1.94 0.25 -0.95
H -1.87 0.53 -0.73
H -1.55 -1.04 -0.02
H 1.43 2.50 1.66
H 2.67 1.43 1.03
C 0.67 0.81 0.64
C -2.40 -1.14 -1.99
H -3.43 -1.14 -1.64
H 2.06 -0.27 2.78
H -0.34 0.79 1.02
H 0.80 0.81 3.39
C -0.07 -0.40 -1.40
O -2.04 -2.48 -2.22
H -1.17 -2.45 -2.62
C -1.51 -0.48 -0.95

Structure: CC/C=C/C(=O)CCO

24
C8H13NO2
C 0.31 -0.83 0.56
C 0.84 -2.76 1.92
C 0.26 3.26 -1.18
H 0.20 -4.22 3.32
H -0.67 4.65 -2.54
H -1.79 3.50 -1.82
H 0.19 3.95 -0.33
H 0.94 1.61 0.09
C -0.78 3.61 -2.22
C -0.74 -0.43 -0.46
O -1.59 -1.22 -0.82
H 1.30 -0.71 0.14
O 1.74 -2.16 2.47
C 0.49 -4.19 2.27
H -0.69 -2.67 0.52
C -0.70 0.94 -1.01
H 1.27 3.42 -1.59
H -1.47 1.14 -1.75
H 1.38 -4.80 2.16
H 0.26 -0.16 1.42
C 0.19 1.87 -0.65
H -0.70 2.98 -3.10
H -0.32 -4.59 1.66
N 0.08 -2.19 0.96

Structure: CC/C=C/C(=O)CNC(C)=O

19
C6H9NO3
O -0.27 2.38 -2.61
H -0.44 -1.77 2.96
C 0.44 -1.24 2.59
O -1.42 0.75 -3.47
H -2.01 0.04 1.34
O 1.60 -0.25 -0.39
C 0.62 0.26 -2.46
H 0.46 -0.67 -3.01
H 0.96 0.65 1.70
H 1.58 0.71 -2.70
C -0.77 -0.01 -0.32
C -0.97 0.06 1.00
C 0.06 0.16 2.08
C 0.55 -0.01 -0.95
H 1.15 -1.16 3.41
H -0.34 0.75 2.90
H 0.89 -1.82 1.80
H -1.63 -0.05 -0.98
N -0.44 1.21 -2.89

Structure: CC/C=C\C(=O)C[N+](=O)[O-]

27
C12H14O
C -0.05 3.28 0.73
C -1.34 1.24 0.63
C 0.90 -2.47 -0.22
H 3.30 -2.22 -1.51
H 0.17 4.17 2.67
H -2.11 0.55 2.51
C -0.77 -0.70 -0.81
H -1.16 2.42 3.81
H -0.11 -1.29 1.19
C 1.24 -2.92 -1.61
H 1.49 -3.98 -1.58
H 2.17 -1.07 -2.24
H -2.50 -0.55 0.46
C -0.59 2.23 -0.00
H 1.42 -2.98 0.58
H 0.39 -2.78 -2.27
H -0.43 2.17 -1.07
H 2.71 -2.49 -3.15
C -1.90 0.10 -0.18
H -2.53 0.47 -0.99
O -0.55 -0.64 -2.00
C -0.99 2.37 2.74
H 0.53 4.05 0.22
C 2.43 -2.13 -2.16
C 0.04 -1.51 0.13
C -0.25 3.36 2.10
C -1.53 1.32 2.01

Structure: CC/C=C\C(=O)Cc1ccccc1